Geometry (computed, isolated molecules, Å, at the energy minimum)

29
C14H14O
H 0.932 -1.340 0.305
C -0.381 0.662 -2.211
H -1.424 1.105 1.776
H 3.277 -1.435 1.071
C -0.430 0.823 -0.686
H 1.344 2.852 -0.434
C 0.979 0.760 -0.129
H -1.530 -1.575 -1.555
H -3.788 -2.459 1.975
C -1.379 -0.123 0.019
C -1.790 0.196 1.315
C 2.859 -0.494 0.739
H -0.799 1.839 -0.510
H -3.071 -3.045 -0.319
H 1.145 -0.532 -2.264
C -2.716 -2.135 0.144
C 1.769 1.911 -0.107
C 3.086 1.864 0.335
H 4.659 0.619 1.104
O 0.262 -0.523 -2.643
C 3.636 0.658 0.758
C -3.119 -1.808 1.431
H 3.680 2.767 0.354
C -2.652 -0.635 2.018
H -2.960 -0.367 3.019
C -1.850 -1.300 -0.561
C 1.539 -0.444 0.301
H -1.393 0.619 -2.611
H 0.116 1.540 -2.634

Structure: OCC(c1ccccc1)c1ccccc1

26
C12H12OS
C 0.734 -0.795 -0.399
C -0.763 -0.605 -0.241
H -0.121 1.006 -2.094
H -4.607 -0.113 -0.054
C 2.277 1.091 0.502
C 2.891 1.496 1.721
O 0.827 0.892 -2.199
C -1.301 0.599 0.210
H 3.514 2.370 1.822
C 1.147 -0.435 -1.833
H 0.673 -1.147 -2.515
C -1.631 -1.629 -0.623
C 2.603 0.654 2.756
H -3.084 1.715 0.627
H -3.667 -2.262 -0.848
H 0.941 -1.864 -0.290
C 1.540 -0.054 0.630
S 1.590 -0.631 2.253
H 2.361 1.627 -0.431
C -2.680 0.776 0.273
H 2.226 -0.526 -1.937
C -3.537 -0.249 -0.109
C -3.008 -1.456 -0.556
H -0.636 1.393 0.524
H 2.934 0.717 3.778
H -1.223 -2.571 -0.968

Structure: OC[C@H](c1ccccc1)c1cccs1